## Conformers, calculated (isolated molecules, atoms numbered as in the SMILES, hydrogens last, ±0.1 kcal/mol)

### CS(=O)(=O)[C@]12CCCC[C@@H]1CCOC2

| conformer | shape | ΔE (kcal/mol) |
| --- | --- | --- |
| 1 | C1-S2-C5-C6 -154°; S2 on C5 axial; C14 on C5 equatorial; C11 on C10 equatorial; S2 on C5 axial; C6 on C5 equatorial; C9 on C10 equatorial | 0.00 |
| 2 | C1-S2-C5-C6 -100°; S2 on C5 axial; C14 on C5 equatorial; C11 on C10 equatorial; S2 on C5 axial; C6 on C5 equatorial; C9 on C10 equatorial | 1.54 |
| 3 | C1-S2-C5-C6 -53° | 4.85 |
| 4 | C1-S2-C5-C6 37°; S2 on C5 axial; C14 on C5 equatorial; C11 on C10 equatorial; S2 on C5 axial; C6 on C5 equatorial; C9 on C10 equatorial | 5.10 |
| 5 | C1-S2-C5-C6 87°; S2 on C5 axial; C14 on C5 equatorial; C11 on C10 equatorial; S2 on C5 axial; C6 on C5 equatorial; C9 on C10 equatorial | 6.78 |

### CS(=O)(=O)[C@]12CCCC[C@H]1NCC2

| conformer | shape | ΔE (kcal/mol) |
| --- | --- | --- |
| 1 | C1-S2-C5-C6 -172°; S2 on C5 equatorial; C13 on C5 axial; N11 on C10 equatorial | 0.00 |
| 2 | C1-S2-C5-C6 -64°; S2 on C5 axial; C13 on C5 equatorial; N11 on C10 axial | 0.38 |
| 3 | C1-S2-C5-C6 177°; S2 on C5 axial; C13 on C5 equatorial; N11 on C10 axial | 1.41 |
| 4 | C1-S2-C5-C6 -55° | 1.49 |
| 5 | C1-S2-C5-C6 69° | 2.27 |

### CS(=O)(=O)[C@]12CCCCC[C@]13CCSC[C@@H]3CCCO2

| conformer | shape | ΔE (kcal/mol) |
| --- | --- | --- |
| 1 | C1-S2-C5-C6 -143°; C10 on C11 axial; C5 on C11 equatorial; C17 on C16 axial | 0.00 |
| 2 | C1-S2-C5-C6 -52°; C10 on C11 axial; C5 on C11 equatorial; C17 on C16 axial | 2.83 |
| 3 | C1-S2-C5-C6 -50°; C10 on C11 axial; C5 on C11 equatorial; C17 on C16 axial | 6.00 |
| 4 | C1-S2-C5-C6 -152°; C10 on C11 equatorial; C5 on C11 axial; C17 on C16 equatorial | 7.14 |
| 5 | C1-S2-C5-C6 -56°; C10 on C11 axial; C5 on C11 equatorial; C17 on C16 axial | 7.62 |

### CS(=O)(=O)[C@]12CCCCC[C@@]13CCSC[C@@H]3CCCO2

| conformer | shape | ΔE (kcal/mol) |
| --- | --- | --- |
| 1 | C1-S2-C5-C6 -56°; C10 on C11 axial; C5 on C11 equatorial; C17 on C16 equatorial | 0.00 |
| 2 | C1-S2-C5-C6 -84°; C10 on C11 axial; C5 on C11 equatorial; C17 on C16 equatorial | 0.12 |
| 3 | C1-S2-C5-C6 16°; C10 on C11 axial; C5 on C11 equatorial; C17 on C16 equatorial | 3.92 |

### CS(=O)(=O)[C@]12CCCCC[C@@H]1CC2

| conformer | shape | ΔE (kcal/mol) |
| --- | --- | --- |
| 1 | C1-S2-C5-C6 -63° | 0.00 |
| 2 | C1-S2-C5-C6 -68° | 0.82 |
| 3 | C1-S2-C5-C6 -176° | 1.81 |
| 4 | C1-S2-C5-C6 179° | 2.58 |
| 5 | C1-S2-C5-C6 53° | 3.55 |

### CS(=O)(=O)[C@]12CCCCC[C@H]1CC[C@H]2/C(F)=C/c1nc[nH]n1

| conformer | shape | ΔE (kcal/mol) |
| --- | --- | --- |
| 1 | C1-S2-C5-C6 -50°; C13-C14-C15-F16 -168°; C15-C17-C18-N19 175° | 0.00 |
| 2 | C1-S2-C5-C6 -50°; C13-C14-C15-F16 52°; C15-C17-C18-N19 -179° | 0.88 |
| 3 | C1-S2-C5-C6 -166°; C13-C14-C15-F16 51°; C15-C17-C18-N19 -174° | 1.75 |
| 4 | C1-S2-C5-C6 -180°; C13-C14-C15-F16 41°; C15-C17-C18-N19 -177° | 2.29 |
| 5 | C1-S2-C5-C6 -47°; C13-C14-C15-F16 50°; C15-C17-C18-N19 -178° | 2.65 |